Proton affinities of CC(=O)CC1CCO1, computed (gas phase, 298.15 K, ±1.9 kJ/mol)

ion formed: atom; proton affinity (kJ/mol)
- CC(=O)CC1CC[OH+]1: O; 889
- CC(=[OH+])CC1CCO1: O; 884